Geometry and vibrations, computed (gas phase, Å, at the energy minimum)

COC(=O)c1nc2ccc(Cl)cc2[nH]1, C9H7ClN2O2

21
COC(=O)c1nc2ccc(Cl)cc2[nH]1 C9H7ClN2O2
H -3.23 2.09 2.92
C 0.92 -1.06 -0.26
H 3.64 -0.32 -2.85
O -2.35 -0.23 2.06
C -1.87 0.57 1.28
C 2.79 -1.75 -1.49
N -0.15 -1.01 0.59
H -4.30 1.47 1.65
C -0.69 0.24 0.46
C 1.94 0.49 -1.82
H 1.98 1.46 -2.30
C -3.48 2.14 1.86
C 2.86 -0.49 -2.13
N -0.07 1.00 -0.41
O -2.33 1.80 1.07
C 1.83 -2.07 -0.55
H -3.72 3.16 1.58
Cl 3.97 -2.94 -1.92
C 0.95 0.20 -0.88
H 1.81 -3.04 -0.08
H -0.51 -1.71 1.22

Frequencies (harmonic, cm-1): 48, 75, 99, 129, 153, 194, 223, 274, 299, 316, 352, 396, 433, 446, 546, 550, 612, 626, 655, 716, 768, 800, 802, 831, 857, 859, 940, 969, 975, 1037, 1084, 1141, 1170, 1185, 1223, 1247, 1278, 1301, 1342, 1362, 1455, 1472, 1485, 1498, 1506, 1518, 1569, 1620, 1669, 1767, 3069, 3153, 3190, 3208, 3216, 3221, 3657
Zero-point energy: 398 kJ/mol
Entropy at 298.15 K (vibrations below 60 cm^-1 counted as 60): 453.8 J/(mol K)
Rotational constants (GHz): 2.446, 0.255, 0.231

CN[C@@H](OC)N1CCC[C@H]1C(F)(F)F, C8H15F3N2O

29
CN[C@@H](OC)N1CCC[C@H]1C(F)(F)F C8H15F3N2O
C 0.30 -1.48 -0.18
H -0.28 2.45 0.58
C -2.03 2.04 -0.41
C 0.10 0.91 -0.65
F -1.34 -1.68 -1.87
O 1.49 1.11 -0.60
H 0.69 -3.20 1.12
F -0.29 -3.47 -1.28
C 0.10 -1.37 2.21
N -0.24 -0.18 0.22
H -0.19 0.62 -1.67
H 1.55 2.94 -1.59
H 3.06 1.99 -1.53
H 0.61 -1.41 3.16
C 0.84 -2.12 1.10
H -2.45 1.29 0.28
H 1.74 1.50 -2.62
N -0.57 2.14 -0.33
H 1.91 -1.93 1.17
C 0.02 0.04 1.65
H -2.31 1.76 -1.42
C 1.98 1.94 -1.64
H 0.96 0.56 1.80
H -0.91 -1.78 2.33
H -2.46 3.01 -0.19
H -0.79 0.62 2.09
H 1.09 -1.37 -0.93
C -0.79 -2.31 -0.83
F -1.78 -2.61 0.02

Frequencies (harmonic, cm-1): 44, 56, 66, 93, 108, 141, 148, 182, 190, 223, 250, 257, 273, 322, 361, 385, 495, 508, 542, 553, 578, 619, 679, 733, 807, 826, 884, 901, 937, 955, 979, 1005, 1029, 1068, 1099, 1123, 1147, 1156, 1163, 1171, 1188, 1194, 1198, 1211, 1230, 1247, 1262, 1276, 1319, 1322, 1342, 1360, 1375, 1390, 1416, 1423, 1462, 1472, 1492, 1495, 1496, 1503, 1506, 1525, 1526, 1536, 3007, 3010, 3012, 3014, 3059, 3071, 3075, 3082, 3089, 3094, 3125, 3129, 3136, 3146, 3530
Zero-point energy: 636 kJ/mol
Entropy at 298.15 K (vibrations below 60 cm^-1 counted as 60): 502.9 J/(mol K)
Rotational constants (GHz): 0.931, 0.492, 0.468

COc1cnc(C(=O)Nc2cnc3ccccc3n2)nc1C(C)=O, C16H13N5O3

37
COc1cnc(C(=O)Nc2cnc3ccccc3n2)nc1C(C)=O C16H13N5O3
C 2.20 0.21 -4.16
C 2.94 0.52 -5.33
C 2.70 2.44 -3.29
C -0.57 -1.60 -0.35
H 0.48 -2.22 -2.83
C 2.08 1.18 -3.13
N 0.13 -0.49 -0.73
C 3.41 2.71 -4.43
H 2.60 3.16 -2.50
H 3.01 -0.24 -6.09
H -3.94 -1.69 6.16
H -4.48 -2.28 4.57
H 0.13 0.28 -0.08
N -1.92 -2.46 1.47
O -1.98 1.59 4.44
C 0.83 -0.27 -1.91
C -1.56 -0.11 2.85
C -2.34 -1.13 3.42
C -0.19 2.05 2.93
H -0.04 2.91 3.57
H 0.72 1.47 2.84
H -0.46 2.38 1.93
N -1.00 -0.29 1.65
N 1.62 -1.01 -4.04
C 0.95 -1.25 -2.94
C -1.21 -1.44 1.01
H 4.09 1.98 -6.35
C -2.48 -2.31 2.66
H -2.98 -2.92 5.31
C 3.53 1.75 -5.46
H 3.88 3.68 -4.55
N 1.38 0.91 -2.00
O -2.88 -0.95 4.63
C -1.31 1.22 3.51
C -3.61 -2.04 5.19
H -3.05 -3.14 3.03
O -0.68 -2.62 -0.99

Frequencies (harmonic, cm-1): 16, 18, 29, 45, 50, 74, 106, 126, 138, 160, 167, 179, 184, 194, 255, 271, 313, 328, 351, 353, 389, 403, 424, 443, 466, 493, 527, 536, 540, 553, 568, 616, 631, 640, 648, 688, 722, 737, 754, 759, 776, 790, 807, 833, 857, 886, 905, 939, 956, 960, 968, 981, 999, 1003, 1032, 1042, 1058, 1115, 1141, 1145, 1170, 1179, 1202, 1224, 1232, 1251, 1297, 1304, 1322, 1327, 1357, 1365, 1396, 1403, 1409, 1452, 1466, 1472, 1478, 1489, 1501, 1512, 1514, 1532, 1560, 1588, 1604, 1617, 1619, 1660, 1765, 1776, 3034, 3055, 3110, 3128, 3170, 3176, 3187, 3198, 3203, 3208, 3214, 3235, 3569
Zero-point energy: 727 kJ/mol
Entropy at 298.15 K (vibrations below 60 cm^-1 counted as 60): 619.2 J/(mol K)
Rotational constants (GHz): 0.621, 0.098, 0.085

O=C(Nc1cccnn1)[C@@]12NCC[C@@H]1C[C@@H](F)S2, C11H13FN4OS

31
O=C(Nc1cccnn1)[C@@]12NCC[C@@H]1C[C@@H](F)S2 C11H13FN4OS
H 0.30 -1.55 -0.02
C -2.46 -1.54 0.25
H -3.19 1.95 1.55
C 0.60 0.36 0.65
N 3.43 -2.88 -1.35
N 2.29 -2.38 -0.89
H -3.28 -2.21 0.52
H 3.34 0.60 0.28
C 4.54 -2.16 -1.25
N -1.13 1.65 1.76
O 1.35 1.30 0.87
C -2.26 2.38 1.18
N 0.99 -0.82 0.11
H 5.51 -0.35 -0.60
C -2.88 -0.28 -0.46
C 4.58 -0.90 -0.67
F -1.61 -2.27 -0.60
C 2.27 -1.17 -0.32
H -3.04 2.36 -0.89
C 3.40 -0.37 -0.18
C -1.70 0.69 -0.42
H -2.23 3.42 1.48
S -1.61 -1.02 1.73
H 5.43 -2.63 -1.65
H -1.34 2.81 -0.73
H -3.74 0.14 0.08
C -2.13 2.16 -0.33
H -1.04 0.50 -1.26
H -3.19 -0.50 -1.48
H -0.28 2.20 1.73
C -0.91 0.49 0.93

Frequencies (harmonic, cm-1): 22, 41, 62, 71, 107, 130, 151, 194, 224, 246, 301, 336, 365, 380, 386, 398, 414, 434, 491, 536, 608, 622, 642, 649, 674, 725, 726, 764, 777, 798, 828, 832, 866, 877, 898, 925, 946, 954, 972, 1005, 1015, 1017, 1038, 1043, 1060, 1064, 1072, 1123, 1137, 1161, 1179, 1203, 1210, 1227, 1245, 1270, 1280, 1298, 1318, 1333, 1339, 1342, 1366, 1380, 1409, 1472, 1478, 1482, 1496, 1516, 1572, 1618, 1625, 1733, 3040, 3054, 3058, 3086, 3107, 3115, 3119, 3124, 3198, 3213, 3258, 3496, 3542
Zero-point energy: 639 kJ/mol
Entropy at 298.15 K (vibrations below 60 cm^-1 counted as 60): 518.0 J/(mol K)
Rotational constants (GHz): 0.753, 0.254, 0.215